## Computed bond dissociation enthalpies (gas phase, 298.15 K, machine-learned potential, ±0.5 kcal/mol)

### Brc1cnc(Br)cn1

bond: radicals formed | bond dissociation enthalpy (kcal/mol)
C-H: Brc1[c]nc(Br)cn1 + hydrogen atom ([H]) | 109.6
C-Br: bromine atom ([Br]) + Brc1cn[c]cn1 | 77.4

### Fc1ccnc(-c2ccccc2)c1

C-F: fluorine atom ([F]) + [c]1ccnc(-c2ccccc2)c1 | 126.3
C-H: Fc1[c]cnc(-c2ccccc2)c1 + hydrogen atom ([H]) | 116.3
C-C: Fc1c[c]ncc1 + phenyl radical ([c]1ccccc1) | 114.6
C-H: Fc1[c]c(-c2ccccc2)ncc1 + hydrogen atom ([H]) | 114.2
C-H: Fc1ccnc(-c2cc[c]cc2)c1 + hydrogen atom ([H]) | 112.9
C-H: Fc1ccnc(-c2c[c]ccc2)c1 + hydrogen atom ([H]) | 112.7
C-H: Fc1ccnc(-c2[c]cccc2)c1 + hydrogen atom ([H]) | 111.4
C-H: Fc1c[c]nc(-c2ccccc2)c1 + hydrogen atom ([H]) | 107.3

### C=CC(SC=CF)c1ccco1

C-F: [CH]=CSC(C=C)c1ccco1 + fluorine atom ([F]) | 122.7
C-H: C=CC(SC=CF)c1[c]cco1 + hydrogen atom ([H]) | 120.1
C-H: C=CC(SC=CF)c1c[c]co1 + hydrogen atom ([H]) | 120.0
C-H: C=CC(SC=CF)c1cc[c]o1 + hydrogen atom ([H]) | 120.0
C-H: C=CC(SC=[C]F)c1ccco1 + hydrogen atom ([H]) | 112.7
C-H: [CH]=CC(SC=CF)c1ccco1 + hydrogen atom ([H]) | 111.8
C-H: C=[C]C(SC=CF)c1ccco1 + hydrogen atom ([H]) | 107.2
C-H: C=CC(S[C]=CF)c1ccco1 + hydrogen atom ([H]) | 104.7
C-C: C=C[CH]SC=CF + [c]1ccco1 | 93.0
C-S: C=CC([S])c1ccco1 + [CH]=CF | 88.9
C-C: vinyl radical ([CH]=C) + FC=CS[CH]c1ccco1 | 82.4
C-H: C=C[C](SC=CF)c1ccco1 + hydrogen atom ([H]) | 74.9
C-S: C=C[CH]c1ccco1 + FC=C[S] | 39.9

### CCNS(=O)(=O)c1cccc(CO)c1

C-H: CCNS(=O)(=O)c1[c]ccc(CO)c1 + hydrogen atom ([H]) | 114.5
C-H: CCNS(=O)(=O)c1[c]c(CO)ccc1 + hydrogen atom ([H]) | 114.2
C-H: CCNS(=O)(=O)c1cc[c]c(CO)c1 + hydrogen atom ([H]) | 113.4
C-H: CCNS(=O)(=O)c1c[c]cc(CO)c1 + hydrogen atom ([H]) | 113.0
O-H: CCNS(=O)(=O)c1cccc(C[O])c1 + hydrogen atom ([H]) | 105.2
N-H: CC[N]S(=O)(=O)c1cccc(CO)c1 + hydrogen atom ([H]) | 102.8
C-H: [CH2]CNS(=O)(=O)c1cccc(CO)c1 + hydrogen atom ([H]) | 102.2
C-C: CCNS(=O)(=O)c1c[c]ccc1 + [CH2]O | 99.6
C-H: C[CH]NS(=O)(=O)c1cccc(CO)c1 + hydrogen atom ([H]) | 94.4
C-N: ethyl radical ([CH2]C) + [NH]S(=O)(=O)c1cccc(CO)c1 | 89.6
C-C: methyl radical ([CH3]) + [CH2]NS(=O)(=O)c1cccc(CO)c1 | 86.2
C-S: CCN[S](=O)=O + OCc1c[c]ccc1 | 84.8
C-H: CCNS(=O)(=O)c1cccc([CH]O)c1 + hydrogen atom ([H]) | 82.9
C-O: [CH2]c1cccc(S(=O)(=O)NCC)c1 + hydroxyl radical ([OH]) | 81.4
N-S: CC[NH] + O=[S](=O)c1cccc(CO)c1 | 74.5

### CC(C)(C)CC(=O)OCCO

O-H: CC(C)(C)CC(=O)OCC[O] + hydrogen atom ([H]) | 107.3
C-H: [CH2]C(C)(C)CC(=O)OCCO + hydrogen atom ([H]) | 102.7
C-O: CC(C)(C)C[C]=O + [O]CCO | 99.8
C-H: CC(C)(C)CC(=O)O[CH]CO + hydrogen atom ([H]) | 99.6
C-O: [CH2]COC(=O)CC(C)(C)C + hydroxyl radical ([OH]) | 96.1
C-H: CC(C)(C)[CH]C(=O)OCCO + hydrogen atom ([H]) | 95.1
C-C: [CH2]C(C)(C)C + O=[C]OCCO | 94.5
C-H: CC(C)(C)CC(=O)OC[CH]O + hydrogen atom ([H]) | 91.5
C-O: CC(C)(C)CC([O])=O + [CH2]CO | 90.2
C-C: [CH2]OC(=O)CC(C)(C)C + [CH2]O | 87.7
C-C: methyl radical ([CH3]) + C[C](C)CC(=O)OCCO | 87.3
C-C: tert-butyl radical (C[C](C)C) + [CH2]C(=O)OCCO | 83.5

### CCc1nccc(NC(C)=O)n1

C-H: CCc1nc[c]c(NC(C)=O)n1 + hydrogen atom ([H]) | 115.5
C-N: CCc1n[c]ccn1 + CC([NH])=O | 111.3
C-H: CCc1n[c]cc(NC(C)=O)n1 + hydrogen atom ([H]) | 107.3
N-H: CCc1nccc([N]C(C)=O)n1 + hydrogen atom ([H]) | 105.9
C-H: [CH2]Cc1nccc(NC(C)=O)n1 + hydrogen atom ([H]) | 102.2
C-C: ethyl radical ([CH2]C) + CC(=O)Nc1ccn[c]n1 | 101.6
C-H: [CH2]C(=O)Nc1ccnc(CC)n1 + hydrogen atom ([H]) | 98.0
C-N: CCc1nccc([NH])n1 + acetyl radical (C[C]=O) | 90.9
C-C: CCc1nccc(N[C]=O)n1 + methyl radical ([CH3]) | 89.1
C-H: C[CH]c1nccc(NC(C)=O)n1 + hydrogen atom ([H]) | 88.7
C-C: methyl radical ([CH3]) + [CH2]c1nccc(NC(C)=O)n1 | 80.6